**Acidities (computed, gas phase, 298.15 K, machine-learned potential, ±2 kJ/mol)**

**C#CC1CN1CCO**

ion formed: atom | deprotonation enthalpy (kJ/mol)
[C-]#CC1CN1CCO: C | 1542.4
C#CC1CN1CC[O-]: O | 1546.6

**CC(=O)Nc1c(S(=O)(=O)Nc2nnno2)n[nH]c1Cl**

CC(=O)Nc1c(S(=O)(=O)[N-]c2nnno2)n[nH]c1Cl: N | 1271.6
CC(=O)Nc1c(S(=O)(=O)Nc2nnno2)n[n-]c1Cl: N | 1311.1
CC(=O)[N-]c1c(S(=O)(=O)Nc2nnno2)n[nH]c1Cl: N | 1347.8

**C=CC1(P(C)C)CC1CC(=O)c1nnon1**

C=CC1(P(C)C)CC1[CH-]C(=O)c1nnon1: C | 1417.7

**CC(=O)OCOC(=O)NCS(C)(=O)=O**

CC(=O)OCOC(=O)[N-]CS(C)(=O)=O: N | 1414.0
[CH2-]C(=O)OCOC(=O)NCS(C)(=O)=O: C | 1486.6
[CH2-]S(=O)(=O)CNC(=O)OCOC(C)=O: C | 1497.9
CC(=O)OCOC(=O)N[CH-]S(C)(=O)=O: C | 1509.2

**Nc1cccc(NCBr)c1**

[NH-]c1cccc(NCBr)c1: N | 1511.4

**COC(=O)C1CCC(SC)CC1**

COC(=O)[C-]1CCC(SC)CC1: C | 1539.4